Bonds broken and formed, computed (gas phase, 298.15 K, bond dissociation enthalpies in kcal/mol, ±0.6 kcal/mol)

COc1ccc(CP[Si](C)(C)C)cc1 + ammonia (N) -> COc1ccc(N)cc1 + CP[Si](C)(C)C: ΔH 7.1 kcal/mol
  broken: C-C in COc1ccc(CP[Si](C)(C)C)cc1 98.8, N-H in ammonia (N) 107.2
  formed: C-N in COc1ccc(N)cc1 103.2, C-H in CP[Si](C)(C)C 95.7